**Geometry and vibrations of NC(=O)[C@@H]1CCC[C@@H](C2CC2)N1, C9H16N2O (computed, gas phase, Å, at the energy minimum)**

28
NC(=O)[C@@H]1CCC[C@@H](C2CC2)N1
N 1.511 2.278 0.591
C 2.107 1.091 0.842
O 3.286 0.871 0.629
C 1.182 0.051 1.485
C 1.668 -1.369 1.209
C 1.359 -1.787 -0.223
C -0.121 -1.585 -0.526
C -0.532 -0.140 -0.262
C -1.991 0.091 -0.531
C -2.465 1.465 -0.896
C -2.432 0.377 -1.937
N -0.208 0.308 1.100
H 0.525 2.368 0.763
H 2.058 3.027 0.212
H 1.254 0.249 2.558
H 2.736 -1.423 1.407
H 1.159 -2.044 1.902
H 1.958 -1.183 -0.910
H 1.646 -2.826 -0.381
H -0.348 -1.841 -1.562
H -0.724 -2.243 0.109
H 0.041 0.503 -0.942
H -2.665 -0.511 0.070
H -1.717 2.241 -0.960
H -3.428 1.790 -0.534
H -3.371 -0.032 -2.274
H -1.661 0.432 -2.693
H -0.827 -0.158 1.754

Frequencies (harmonic, cm-1): 49, 71, 80, 127, 161, 214, 276, 292, 322, 344, 395, 433, 455, 500, 503, 562, 576, 690, 722, 759, 782, 813, 830, 859, 891, 894, 923, 943, 968, 1001, 1008, 1050, 1074, 1080, 1094, 1099, 1124, 1134, 1151, 1179, 1201, 1216, 1224, 1244, 1276, 1298, 1308, 1346, 1356, 1374, 1382, 1390, 1396, 1445, 1473, 1474, 1487, 1497, 1504, 1520, 1586, 1762, 2997, 3011, 3027, 3035, 3044, 3074, 3087, 3114, 3137, 3142, 3147, 3228, 3241, 3511, 3582, 3736
Zero-point energy: 156.3 kcal/mol
Entropy at 298.15 K (vibrations below 60 cm^-1 counted as 60): 443.1 J/(mol K)
Rotational constants (GHz): 1.485, 0.681, 0.544